Proton affinities, computed (gas phase, 298.15 K, from a machine-learned potential, ±0.5 kcal/mol)

CC(C)CCCCCC(=O)O:

| ion formed | atom | proton affinity (kcal/mol) |
| --- | --- | --- |
| CC(C)CCCCCC(O)=[OH+] | O | 194.5 |

OCc1cc(CO)on1:

| ion formed | atom | proton affinity (kcal/mol) |
| --- | --- | --- |
| OCc1cc(CO)o[nH+]1 | N | 214.9 |
| OCc1cc(C[OH2+])no1 | O | 192.4 |
| OCc1cc(C[OH2+])on1 | O | 182.3 |

O=C(Nc1ccc(NS(=O)(=O)c2ccccc2)cc1)c1nnsn1:

| ion formed | atom | proton affinity (kcal/mol) |
| --- | --- | --- |
| O=S(=O)(Nc1ccc(NC(=[OH+])c2nnsn2)cc1)c1ccccc1 | O | 209.6 |
| O=C(Nc1ccc(NS(=O)(=O)c2ccccc2)cc1)c1nsn[nH+]1 | N | 200.9 |
| O=C(Nc1ccc(NS(=O)(=[OH+])c2ccccc2)cc1)c1nnsn1 | O | 198.3 |
| O=C(Nc1ccc(NS(=O)(=O)c2ccccc2)cc1)c1n[nH+]sn1 | N | 196.6 |
| O=C(Nc1ccc(NS(=O)(=O)c2ccccc2)cc1)c1nns[nH+]1 | N | 191.5 |

CC(=O)Oc1ccc(C=O)[nH]1:

| ion formed | atom | proton affinity (kcal/mol) |
| --- | --- | --- |
| CC(=O)Oc1ccc(C=[OH+])[nH]1 | O | 218.1 |
| CC(=[OH+])Oc1ccc(C=O)[nH]1 | O | 188.1 |

CN(C)CCCCCC(F)(F)F:

| ion formed | atom | proton affinity (kcal/mol) |
| --- | --- | --- |
| C[NH+](C)CCCCCC(F)(F)F | N | 232.1 |

Brc1ccc(C2CC2)nn1:

| ion formed | atom | proton affinity (kcal/mol) |
| --- | --- | --- |
| Brc1ccc(C2CC2)[nH+]n1 | N | 221.7 |
| Brc1ccc(C2CC2)n[nH+]1 | N | 220.4 |

CSN1CC(C#N)CC1=O:

| ion formed | atom | proton affinity (kcal/mol) |
| --- | --- | --- |
| CSN1CC(C#N)CC1=[OH+] | O | 207.9 |
| C[SH+]N1CC(C#N)CC1=O | S | 193.1 |
| CSN1CC(C#[NH+])CC1=O | N | 186.2 |

O=CCNCBr:

| ion formed | atom | proton affinity (kcal/mol) |
| --- | --- | --- |
| O=CC[NH2+]CBr | N | 206.1 |

CC(C)(C)CNCC(=O)O:

| ion formed | atom | proton affinity (kcal/mol) |
| --- | --- | --- |
| CC(C)(C)C[NH2+]CC(=O)O | N | 225.5 |

CS(=O)(=O)CC=CC1CO1:

| ion formed | atom | proton affinity (kcal/mol) |
| --- | --- | --- |
| CS(=O)(=O)CC=CC1C[OH+]1 | O | 209.6 |
| CS(=O)(=[OH+])CC=CC1CO1 | O | 209.3 |

O=C(O)CC1CSCS1:

| ion formed | atom | proton affinity (kcal/mol) |
| --- | --- | --- |
| O=C(O)CC1C[SH+]CS1 | S | 204.0 |
| OC(=[OH+])CC1CSCS1 | O | 203.7 |
| O=C(O)CC1CSC[SH+]1 | S | 202.3 |